Calculated electron affinities of radicals (isolated molecules, 298.15 K, from a machine-learned potential, ±0.02 eV):

radical: anion, electron affinity (eV)
CC(=O)CC=CO[O]: CC(=O)CC=CO[O-], 2.090
CC(=O)[CH]C=COO: CC(=O)[CH-]C=COO, 2.216
[CH2]C(=O)CC=COO: [CH2-]C(=O)CC=COO, 2.625
[NH]S(=O)(=O)C[N+](=O)[O-]: [NH-]S(=O)(=O)C[N+](=O)[O-], 4.047